Geometry and vibrations, computed (gas phase, Å, at the energy minimum)

**CC[C@H]1CCC[C@H]2NCCC[C@@H](COc3cnccn3)[C@H]2CC1, C19H31N3O**

Vibrational wavenumbers, cm⁻¹: 20, 26, 49, 62, 73, 94, 99, 110, 118, 144, 174, 201, 212, 224, 233, 247, 254, 266, 291, 302, 337, 359, 369, 392, 414, 427, 431, 452, 485, 518, 545, 550, 556, 609, 620, 680, 686, 733, 739, 768, 774, 791, 815, 841, 854, 855, 867, 882, 899, 915, 929, 937, 952, 964, 979, 982, 986, 1005, 1022, 1022, 1031, 1048, 1064, 1071, 1081, 1083, 1098, 1103, 1126, 1134, 1145, 1155, 1165, 1174, 1188, 1193, 1198, 1216, 1226, 1241, 1256, 1263, 1265, 1275, 1282, 1296, 1312, 1314, 1322, 1327, 1328, 1336, 1345, 1346, 1362, 1369, 1374, 1380, 1382, 1390, 1397, 1402, 1406, 1412, 1416, 1418, 1420, 1432, 1454, 1478, 1484, 1489, 1492, 1495, 1499, 1502, 1503, 1506, 1512, 1515, 1517, 1521, 1546, 1587, 1631, 2949, 2951, 2996, 3004, 3006, 3011, 3019, 3022, 3023, 3032, 3036, 3043, 3044, 3047, 3052, 3054, 3055, 3058, 3064, 3066, 3073, 3081, 3095, 3098, 3104, 3118, 3132, 3185, 3188, 3207, 3533
Zero-point energy: 1279 kJ/mol
Entropy at 298.15 K (vibrations below 60 cm^-1 counted as 60): 636.6 J/(mol K)
Rotational constants (GHz): 0.348, 0.185, 0.129

54
CC[C@H]1CCC[C@H]2NCCC[C@@H](COc3cnccn3)[C@H]2CC1
O 0.8942 -1.4714 1.5754
H 3.2715 1.6132 1.7091
C 1.5697 -0.2366 1.8527
H 0.1191 -0.2468 -3.0816
H 0.7637 1.1757 -3.8586
C -2.2822 0.6186 -2.4310
C -0.3286 -3.3110 2.3454
C 0.3944 -2.1338 2.6269
C -0.4517 1.1845 0.1252
N 1.4719 2.5122 -1.6455
H -1.1178 -4.1753 5.3619
H -2.9344 -2.1209 0.8489
C 2.8628 2.9121 -1.4775
H 0.9121 0.4042 2.4406
C 0.2528 0.8304 -2.9558
C -1.1208 1.5200 -2.8700
C 1.2276 1.0756 -1.7965
C 3.5656 2.1787 -0.3321
H 3.4555 2.7643 -2.3915
H -2.5854 0.9970 0.3486
H -4.1450 -0.5971 -0.7472
C -3.3135 -1.2140 -1.1013
C -3.1302 -2.4143 -0.1813
H -0.4552 -3.6345 1.3210
C 0.7814 0.4690 -0.4526
H 4.3474 2.8363 0.0506
H 2.1603 0.5688 -2.0851
H 1.9161 2.5044 1.0377
C -0.6829 -3.5898 4.5652
H -2.5580 -0.0027 -3.2884
C 1.9617 0.3959 0.5303
N -0.8643 -4.0346 3.3075
H -0.5751 2.1394 -0.3768
H -2.2933 -3.0292 -0.5171
H -1.6733 -0.4138 0.8438
C -2.0688 -0.3316 -1.2514
H -1.0581 2.3992 -2.2312
C 0.0252 -2.4375 4.8280
H -3.1542 1.2469 -2.2222
H 1.0854 3.0112 -2.4348
H -0.2776 1.4477 1.1702
H 2.8570 3.9833 -1.2698
H -4.0206 -3.0418 -0.1778
H 0.5187 -0.5720 -0.6517
H 2.4527 -0.4415 2.4595
H 2.7087 -0.2664 0.0763
H 0.1663 -2.0880 5.8415
C 2.6562 1.7330 0.8134
H -1.3784 1.8990 -3.8607
H -1.2420 -1.0030 -1.5056
H 4.0793 1.2963 -0.7192
N 0.5749 -1.6909 3.8535
C -1.7401 0.3571 0.0728
H -3.6009 -1.5752 -2.0919

**C[C@H]1CCCC[C@H](OC(F)(F)F)CC1, C10H17F3O**

Vibrational wavenumbers, cm⁻¹: 36, 50, 64, 101, 176, 210, 226, 237, 262, 274, 306, 336, 347, 370, 427, 454, 464, 478, 509, 571, 633, 642, 676, 739, 791, 824, 828, 864, 892, 911, 941, 958, 1003, 1024, 1030, 1042, 1064, 1084, 1127, 1132, 1155, 1172, 1175, 1213, 1233, 1249, 1262, 1284, 1292, 1311, 1331, 1335, 1352, 1373, 1383, 1387, 1401, 1402, 1404, 1409, 1420, 1443, 1484, 1492, 1493, 1499, 1504, 1510, 1515, 1519, 3005, 3019, 3028, 3028, 3030, 3037, 3044, 3047, 3063, 3071, 3073, 3078, 3089, 3101, 3104, 3108, 3109
Zero-point energy: 701 kJ/mol
Entropy at 298.15 K (vibrations below 60 cm^-1 counted as 60): 481.1 J/(mol K)
Rotational constants (GHz): 1.102, 0.413, 0.364

31
C[C@H]1CCCC[C@H](OC(F)(F)F)CC1
H 1.2719 -2.9978 -0.2579
C 0.9562 0.7212 1.3806
H -1.0707 0.1815 -0.7565
F -2.1601 2.7346 -3.1822
H 1.2132 1.3624 2.2268
H 0.6651 2.4572 0.1725
H -1.2880 -1.1791 3.2338
C 1.1744 -1.9215 -0.1089
O -0.7728 1.9824 -1.7125
F -2.9197 1.3967 -1.6733
F -1.6747 0.6329 -3.2422
H 2.1370 -1.5899 0.2895
H -0.1107 -2.5824 1.4911
C -1.8520 1.6902 -2.4323
C 0.9394 -1.3071 -1.4900
C 0.1056 1.5546 0.4281
C -0.2562 0.8914 -0.8898
C -0.9185 -0.2724 2.7548
H -0.8775 -1.4696 0.4057
H -0.7314 0.4691 3.5320
C 0.9098 0.2172 -1.6120
H -0.0060 -1.6946 -1.8818
H -0.8124 1.8863 0.9148
H 1.0935 -0.9608 2.6362
H -1.7162 0.1065 2.1140
C 0.3418 -0.5604 1.9475
H 1.9043 0.4812 0.8971
H 0.8174 0.4594 -2.6695
H 1.8536 0.6521 -1.2758
C 0.0654 -1.6674 0.9220
H 1.7183 -1.6737 -2.1616

**CN[C@]1(Sc2cnsc2)c2csc(NC(C)=O)c2O[C@H]1Br, C12H12BrN3O2S3**

Vibrational wavenumbers, cm⁻¹: 22, 32, 40, 56, 64, 71, 80, 95, 105, 108, 136, 139, 183, 195, 219, 242, 269, 270, 284, 296, 331, 339, 363, 391, 452, 466, 491, 502, 523, 527, 541, 607, 609, 646, 663, 675, 704, 712, 729, 741, 786, 793, 803, 824, 858, 870, 885, 917, 939, 984, 1001, 1013, 1034, 1060, 1076, 1088, 1105, 1162, 1190, 1210, 1233, 1259, 1266, 1281, 1309, 1331, 1337, 1383, 1405, 1442, 1460, 1476, 1487, 1495, 1503, 1516, 1524, 1533, 1568, 1682, 1748, 3017, 3055, 3090, 3103, 3129, 3140, 3172, 3211, 3250, 3253, 3518, 3622
Zero-point energy: 612 kJ/mol
Entropy at 298.15 K (vibrations below 60 cm^-1 counted as 60): 645.6 J/(mol K)
Rotational constants (GHz): 0.313, 0.157, 0.152

33
CN[C@]1(Sc2cnsc2)c2csc(NC(C)=O)c2O[C@H]1Br
H -1.7930 2.2286 1.1993
H 2.0776 -2.9999 4.6538
H -2.7834 -1.5767 -0.6091
C 0.4267 2.9418 -3.0195
C 1.5574 -1.6544 3.1021
C -2.6032 -0.8353 0.1562
H -0.3751 1.3254 -3.9980
S -2.3609 0.1410 2.3606
H 1.1393 2.8829 -0.0463
O 0.1278 -1.3962 -1.0756
H 1.2929 3.1043 -2.3818
C -2.2395 0.5150 -0.1131
N 1.1842 -1.6482 1.7869
O 1.9574 -0.6428 3.6473
H 1.6258 -3.8145 3.1382
C 0.6366 -0.4172 -0.2560
H -0.4419 3.4326 -2.5723
C 0.5921 0.8780 -0.8064
S -1.9842 1.2013 -1.7082
C 1.4086 -2.9785 3.8004
H 0.7895 -2.4804 1.3810
H 0.9778 -0.8528 -2.8793
Br -1.2796 -1.6330 -3.4181
C -2.0772 1.1977 1.0691
H 0.6333 3.3973 -3.9843
C 1.0656 1.8148 0.0649
S 1.5614 1.0913 1.5513
C -0.1904 0.7668 -2.0793
N -2.6985 -1.1767 1.4233
C 0.0365 -0.7494 -2.3412
C 1.1077 -0.4940 1.0166
N 0.2454 1.5090 -3.2189
H 0.3834 -3.0778 4.1563

**CCOCOB(O)c1nonc1C#CCO, C8H11BN2O5**

Vibrational wavenumbers, cm⁻¹: 13, 17, 33, 46, 51, 67, 99, 105, 138, 180, 186, 234, 252, 263, 302, 320, 330, 350, 436, 446, 466, 546, 601, 608, 627, 637, 658, 680, 761, 824, 871, 883, 925, 946, 968, 991, 1040, 1056, 1059, 1080, 1122, 1163, 1183, 1192, 1218, 1221, 1308, 1325, 1341, 1374, 1380, 1403, 1415, 1420, 1440, 1491, 1493, 1502, 1509, 1511, 1533, 1540, 1573, 2309, 3006, 3043, 3046, 3052, 3070, 3115, 3132, 3138, 3143, 3816, 3838
Zero-point energy: 535 kJ/mol
Entropy at 298.15 K (vibrations below 60 cm^-1 counted as 60): 561.3 J/(mol K)
Rotational constants (GHz): 0.663, 0.261, 0.202

27
CCOCOB(O)c1nonc1C#CCO
O 1.7634 -3.4066 -0.8714
C -1.3711 -2.6800 2.5534
C -0.1396 3.0202 -3.7316
H 2.0656 2.7045 -0.4884
C 0.3981 -2.7588 0.6154
H -2.2149 -3.3850 4.3395
C 0.9495 -1.6069 -0.0334
H -0.4127 4.0518 -3.5198
C 1.0976 2.2052 -0.4118
H 1.1430 1.4838 -2.9275
B 0.6597 -0.0796 0.2241
H -3.3430 -2.5675 3.2619
H 1.7659 3.1275 -2.7216
H -1.0417 2.4125 -3.7074
H 0.6009 2.4441 0.5239
C -2.3293 -2.5418 3.6553
N 0.9068 -3.8456 0.0932
N 1.7846 -2.0406 -0.9412
O 1.3812 0.8119 -0.4857
O -0.2624 0.3172 1.1351
H 0.2857 2.9695 -4.7327
O 0.2511 2.5942 -1.4313
H -1.3317 -1.2731 4.7384
C -0.5550 -2.7739 1.6678
C 0.8571 2.5162 -2.7191
O -2.1961 -1.3013 4.3225
H -0.7128 -0.3980 1.5924

**CCNc1ccc(F)cc1CC, C10H14FN**

Vibrational wavenumbers, cm⁻¹: 60, 87, 102, 128, 137, 186, 212, 264, 296, 304, 347, 351, 394, 469, 495, 520, 534, 590, 616, 723, 748, 797, 814, 820, 839, 888, 931, 937, 952, 1008, 1070, 1091, 1094, 1125, 1164, 1177, 1182, 1244, 1275, 1302, 1306, 1315, 1347, 1356, 1387, 1412, 1422, 1459, 1484, 1502, 1505, 1509, 1514, 1526, 1536, 1555, 1648, 1667, 2980, 3014, 3040, 3042, 3060, 3078, 3115, 3119, 3128, 3134, 3192, 3206, 3221, 3584
Zero-point energy: 584 kJ/mol
Entropy at 298.15 K (vibrations below 60 cm^-1 counted as 60): 452.3 J/(mol K)
Rotational constants (GHz): 1.384, 0.593, 0.432

26
CCNc1ccc(F)cc1CC
H 0.6274 2.5112 1.1617
C 0.1873 0.3336 -0.4168
H 0.0455 2.3429 -1.1728
F 1.4875 -0.6189 -4.2128
C 0.5352 -0.9967 -0.7330
C -0.7452 2.0675 2.7635
C 0.7306 1.0072 -2.6876
C 0.2998 1.3190 -1.4004
H -1.7216 1.6082 2.9082
H -1.4623 -2.9247 -0.4333
H 1.2519 -2.3056 -2.2804
H 0.8401 -1.7922 1.2369
C -1.0494 -2.5310 0.4942
N -0.3017 0.6347 0.8559
H -1.6647 -1.6879 0.8031
C 1.0613 -0.2978 -2.9741
H -0.7925 3.0982 3.1085
H -0.0217 1.5405 3.3870
H 0.8133 1.7681 -3.4492
H -1.1173 -3.3074 1.2554
H -1.0707 2.5558 0.7025
C 0.4021 -2.0992 0.2820
H 0.9918 -2.9529 -0.0527
C 0.9748 -1.2938 -2.0175
C -0.3401 2.0133 1.3042
H 0.0386 0.0078 1.5676

**NC/C=C/C(=O)O, C4H7NO2**

Vibrational wavenumbers, cm⁻¹: 70, 142, 153, 206, 257, 282, 460, 568, 595, 671, 714, 832, 868, 931, 958, 1004, 1032, 1124, 1154, 1189, 1268, 1318, 1333, 1397, 1433, 1495, 1660, 1715, 1798, 2978, 3052, 3169, 3223, 3511, 3601, 3777
Zero-point energy: 299 kJ/mol
Entropy at 298.15 K (vibrations below 60 cm^-1 counted as 60): 359.6 J/(mol K)
Rotational constants (GHz): 6.919, 1.281, 1.093

14
NC/C=C/C(=O)O
C 0.6401 0.3889 0.0860
H 0.0938 -2.0340 1.2521
O -2.0026 0.5081 -2.3110
H 1.3492 1.0658 -0.3769
N 0.0838 -1.2187 1.8508
H 2.0632 -0.6303 1.2527
H -1.2780 -0.4777 -0.1335
H 0.3319 -1.5327 2.7780
H -2.0962 0.9902 -3.1418
C 1.0472 -0.2354 1.3788
C -0.7888 0.8448 -1.8230
C -0.5166 0.1697 -0.5406
O -0.0516 1.6052 -2.3998
H 1.1245 0.5560 2.1281